## Computed conformers (gas phase, atoms numbered as in the SMILES, hydrogens last, ±0.4 kJ/mol)

### N#Cc1cccc(S(=O)(=O)NCCO)c1

conformer: shape | relative energy (kJ/mol)
- 1: C6-C7-S8-O9 -29°; C7-S8-N11-C12 -56°; S8-N11-C12-C13 -76°; N11-C12-C13-O14 82°; C12-C13-O14-H24 -71°; hydrogen bond O14-H···O9 1.91 Å | 0.0
- 2: C6-C7-S8-O9 -159°; C7-S8-N11-C12 65°; S8-N11-C12-C13 179°; N11-C12-C13-O14 57°; C12-C13-O14-H24 79° | 2.2
- 3: C6-C7-S8-O9 -37°; C7-S8-N11-C12 90°; S8-N11-C12-C13 87°; N11-C12-C13-O14 59°; C12-C13-O14-H24 -166° | 2.4
- 4: C6-C7-S8-O9 141°; C7-S8-N11-C12 90°; S8-N11-C12-C13 87°; N11-C12-C13-O14 59°; C12-C13-O14-H24 -165° | 3.1
- 5: C6-C7-S8-O9 -33°; C7-S8-N11-C12 87°; S8-N11-C12-C13 -177°; N11-C12-C13-O14 -60°; C12-C13-O14-H24 174° | 5.0

### OCCc1c(Cl)c(CO[C@H]2CCC[C@H]3CCS[C@@H]32)nc2oncc12

- 1: H25-O1-C2-C3 60°; O1-C2-C3-C4 -69°; C2-C3-C4-C5 97°; C5-C7-C8-O9 -69°; C7-C8-O9-C10 -179°; O9 on C10 equatorial; C15 on C14 equatorial; S17 on C18 equatorial | 0.0
- 2: H25-O1-C2-C3 171°; O1-C2-C3-C4 -67°; C2-C3-C4-C5 -91°; C5-C7-C8-O9 -180°; C7-C8-O9-C10 -167°; O9 on C10 equatorial; C15 on C14 equatorial; S17 on C18 equatorial | 3.5
- 3: H25-O1-C2-C3 -171°; O1-C2-C3-C4 64°; C2-C3-C4-C5 -103°; C5-C7-C8-O9 73°; C7-C8-O9-C10 -174°; O9 on C10 equatorial; C15 on C14 equatorial; S17 on C18 equatorial | 5.4
- 4: H25-O1-C2-C3 -72°; O1-C2-C3-C4 -177°; C2-C3-C4-C5 -84°; C5-C7-C8-O9 180°; C7-C8-O9-C10 81°; O9 on C10 equatorial; C15 on C14 equatorial; S17 on C18 equatorial | 7.6
- 5: H25-O1-C2-C3 -165°; O1-C2-C3-C4 -69°; C2-C3-C4-C5 -178°; C5-C7-C8-O9 177°; C7-C8-O9-C10 -99°; O9 on C10 equatorial; C15 on C14 equatorial; S17 on C18 equatorial | 10.6

### OCCc1c(Cl)c(CO[C@H]2CCC[C@@H]3CCS[C@H]32)nc2oncc12

- 1: H25-O1-C2-C3 -178°; O1-C2-C3-C4 -179°; C2-C3-C4-C5 -83°; C5-C7-C8-O9 70°; C7-C8-O9-C10 75°; O9 on C10 axial; C15 on C14 equatorial; S17 on C18 equatorial | 0.0
- 2: H25-O1-C2-C3 77°; O1-C2-C3-C4 -64°; C2-C3-C4-C5 -87°; C5-C7-C8-O9 -65°; C7-C8-O9-C10 -71°; O9 on C10 axial; C15 on C14 equatorial; S17 on C18 equatorial | 5.0
- 3: H25-O1-C2-C3 71°; O1-C2-C3-C4 178°; C2-C3-C4-C5 83°; C5-C7-C8-O9 -70°; C7-C8-O9-C10 -71°; O9 on C10 axial; C15 on C14 equatorial; S17 on C18 equatorial | 8.5
- 4: H25-O1-C2-C3 -72°; O1-C2-C3-C4 -179°; C2-C3-C4-C5 -84°; C5-C7-C8-O9 -70°; C7-C8-O9-C10 -70°; O9 on C10 axial; C15 on C14 equatorial; S17 on C18 equatorial | 9.0
- 5: H25-O1-C2-C3 68°; O1-C2-C3-C4 178°; C2-C3-C4-C5 -84°; C5-C7-C8-O9 -71°; C7-C8-O9-C10 167°; O9 on C10 axial; C15 on C14 equatorial; S17 on C18 equatorial | 14.4

### OCCc1c(Cl)c(CO[C@H]2CCC[C@@H]3CCS[C@@H]32)nc2oncc12

- 1: H25-O1-C2-C3 172°; O1-C2-C3-C4 -66°; C2-C3-C4-C5 -92°; C5-C7-C8-O9 -69°; C7-C8-O9-C10 155°; O9 on C10 axial; C15 on C14 equatorial; S17 on C18 axial | 0.0
- 2: H25-O1-C2-C3 78°; O1-C2-C3-C4 -64°; C2-C3-C4-C5 -87°; C5-C7-C8-O9 71°; C7-C8-O9-C10 163°; O9 on C10 axial; C15 on C14 equatorial; S17 on C18 axial | 2.3
- 3: H25-O1-C2-C3 -72°; O1-C2-C3-C4 -178°; C2-C3-C4-C5 -83°; C5-C7-C8-O9 72°; C7-C8-O9-C10 179°; O9 on C10 axial; C15 on C14 equatorial; S17 on C18 axial | 7.3
- 4: H25-O1-C2-C3 -175°; O1-C2-C3-C4 -177°; C2-C3-C4-C5 -83°; C5-C7-C8-O9 -72°; C7-C8-O9-C10 169°; O9 on C10 equatorial; C15 on C14 axial; S17 on C18 equatorial | 9.3
- 5: H25-O1-C2-C3 176°; O1-C2-C3-C4 178°; C2-C3-C4-C5 83°; C5-C7-C8-O9 -70°; C7-C8-O9-C10 -177°; O9 on C10 equatorial; C15 on C14 axial; S17 on C18 equatorial | 10.1

### CO[C@]12CC[C@]1(C(N)=O)[C@H](C(=O)OCC(N)=O)NCN2

- 1: C1-O2-C3-C4 -83°; C5-C6-C7-N8 177°; C6-C7-N8-H28 7°; C6-C10-C11-O12 -134°; C10-C11-O13-C14 173°; O2 on C3 axial; C4 on C3 equatorial; C5 on C6 equatorial; C7 on C6 axial; C11 on C10 axial; hydrogen bond N8-H···N18 1.89 Å; hydrogen bond N16-H···O2 2.03 Å | 0.0
- 2: C1-O2-C3-C4 -83°; C5-C6-C7-N8 -83°; C6-C7-N8-H28 173°; C6-C10-C11-O12 59°; C10-C11-O13-C14 -169°; O2 on C3 axial; C4 on C3 equatorial; C5 on C6 equatorial; C7 on C6 axial; C11 on C10 axial; hydrogen bond N16-H···O2 2.05 Å; hydrogen bond N20-H···O9 2.08 Å | 6.4
- 3: C1-O2-C3-C4 -83°; C5-C6-C7-N8 -83°; C6-C7-N8-H28 174°; C6-C10-C11-O12 62°; C10-C11-O13-C14 178°; hydrogen bond N16-H···O2 1.98 Å | 6.8
- 4: C1-O2-C3-C4 -81°; C5-C6-C7-N8 179°; C6-C7-N8-H28 4°; C6-C10-C11-O12 -134°; C10-C11-O13-C14 -176°; O2 on C3 axial; C4 on C3 equatorial; C5 on C6 equatorial; C7 on C6 axial; C11 on C10 axial; hydrogen bond N8-H···N18 1.89 Å; hydrogen bond N16-H···O12 2.05 Å | 12.3
- 5: C1-O2-C3-C4 -79°; C5-C6-C7-N8 -85°; C6-C7-N8-H28 12°; C6-C10-C11-O12 53°; C10-C11-O13-C14 -180° | 18.8

### CO[C@]12CC[C@]1(C(N)=O)[C@@H](C(=O)OCC(N)=O)NCN2

- 1: C1-O2-C3-C4 -82°; C5-C6-C7-N8 99°; C6-C7-N8-H28 24°; C6-C10-C11-O12 129°; C10-C11-O13-C14 -171°; O2 on C3 axial; C4 on C3 equatorial; C5 on C6 equatorial; C7 on C6 axial; C11 on C10 equatorial; hydrogen bond N8-H···N20 2.00 Å; hydrogen bond N16-H···O9 1.88 Å | 0.0
- 2: C1-O2-C3-C4 -83°; C5-C6-C7-N8 -55°; C6-C7-N8-H28 -25°; C6-C10-C11-O12 -101°; C10-C11-O13-C14 -177°; O2 on C3 axial; C4 on C3 equatorial; C5 on C6 equatorial; C7 on C6 axial; C11 on C10 equatorial; hydrogen bond N8-H···O17 2.00 Å; hydrogen bond N20-H···O9 2.03 Å | 10.4
- 3: C1-O2-C3-C4 -82°; C5-C6-C7-N8 114°; C6-C7-N8-H28 -180°; C6-C10-C11-O12 -79°; C10-C11-O13-C14 -171°; O2 on C3 axial; C4 on C3 equatorial; C5 on C6 equatorial; C7 on C6 axial; C11 on C10 equatorial; hydrogen bond N8-H···N20 1.98 Å | 18.4
- 4: C1-O2-C3-C4 -81°; C5-C6-C7-N8 -160°; C6-C7-N8-H28 -29°; C6-C10-C11-O12 149°; C10-C11-O13-C14 -173°; O2 on C3 axial; C4 on C3 equatorial; C5 on C6 equatorial; C7 on C6 axial; C11 on C10 equatorial; hydrogen bond N8-H···N18 1.93 Å | 19.0
- 5: C1-O2-C3-C4 -82°; C5-C6-C7-N8 -83°; C6-C7-N8-H28 4°; C6-C10-C11-O12 -30°; C10-C11-O13-C14 171°; O2 on C3 axial; C4 on C3 equatorial; C5 on C6 equatorial; C7 on C6 axial; C11 on C10 equatorial; hydrogen bond N8-H···O12 2.05 Å; hydrogen bond N20-H···O9 2.05 Å | 22.6